Calculated bonds broken and formed (gas phase, 298.15 K, bond dissociation enthalpies in kJ/mol, ±2 kJ/mol)

O=Cc1ccc2cc(C3CC3)oc2c1 + hydrogen sulfide (S) → Sc1ccc2cc(C3CC3)oc2c1 + formaldehyde (C=O)
Broken: C-C in O=Cc1ccc2cc(C3CC3)oc2c1 424.3, S-H in hydrogen sulfide (S) 380.5
Formed: C-S in Sc1ccc2cc(C3CC3)oc2c1 369.5, C-H in formaldehyde (C=O) 368.5
ΔH = 804.8 - 738.0 = 66.8 kJ/mol

C=CCC=[N+](C)[O-] + hydrogen bromide (Br) → C=CBr + CC=[N+](C)[O-]
Broken: C-C in C=CCC=[N+](C)[O-] 317.2, Br-H in hydrogen bromide (Br) 364.7
Formed: C-Br in C=CBr 333.9, C-H in CC=[N+](C)[O-] 325.4
ΔH = 681.9 - 659.3 = 22.6 kJ/mol